Computed enthalpies of isomers (gas phase, 298.15 K):

C8H11F3O (±0.9 kJ/mol):

isomer: ΔH relative to the lowest isomer listed (kJ/mol)
CC(C)[C@@H](C=O)/C=C/C(F)(F)F: 0.0
CC(C)[C@@H](C=O)/C=C\C(F)(F)F: 7.0

C9H13F3N4O4S2 (±1.3 kJ/mol):

CS[C@@H]1C[C@H](S(C)(=O)=O)[C@@](COc2nnno2)(C(F)(F)F)N1: 3.2
CS[C@@H]1C[C@H](S(C)(=O)=O)[C@](COc2nnno2)(C(F)(F)F)N1: 5.9
CS[C@@H]1C[C@@H](S(C)(=O)=O)[C@](COc2nnno2)(C(F)(F)F)N1: 3.2
CS[C@@H]1C[C@@H](S(C)(=O)=O)[C@@](COc2nnno2)(C(F)(F)F)N1: 0.0

C5H9NO5S (±2 kJ/mol):

CS(=O)(=O)COC(=O)NCC=O: 50.5
CC(=O)OCNS(=O)(=O)CC=O: 44.7
CC(=O)CNS(=O)(=O)CC(=O)O: 0.0
CC(=O)NC/C=C\OS(=O)(=O)O: 19.1
CS(=O)(=O)CNC(=O)OCC=O: 37.4

C12H17N3O4S (±1.3 kJ/mol):

CC(=O)N[C@@H]1CN[C@@H](S(=O)(=O)C2CCC2)c2nocc21: 0.6
CC(=O)N[C@@H]1CN[C@H](S(=O)(=O)C2CCC2)c2nocc21: 0.0

C8H13NO3 (±0.9 kJ/mol):

CC(=O)CC(=O)/C=C/[C@@H](O)CN: 0.0
CC(=O)CC(=O)/C=C\[C@@H](O)CN: 3.8

C5H4ClF3O3 (±0.9 kJ/mol):

O=C(/C=C/Cl)OCOC(F)(F)F: 0.0
O=C(/C=C\Cl)OCOC(F)(F)F: 10.5

C4H7BO4 (±0.8 kJ/mol):

O=C/C=C\[C@@H](O)B(O)O: 0.0
O=C/C=C/[C@@H](O)B(O)O: 5.3

C8H11F2NO2 (±1 kJ/mol):

CC(=O)N[C@@H]1CC[C@H](C(F)F)C1=O: 0.0
CC(=O)N[C@@H]1CC[C@@H](C(F)F)C1=O: 0.4